## Computed acidities (isolated molecules, 298.15 K, machine-learned potential, ±1.9 kJ/mol)

### CCC1CC1C(N)=O

ion formed         atom  deprotonation enthalpy (kJ/mol)
CCC1CC1C([NH-])=O  N     1512
CCC1C[C-]1C(N)=O   C     1608

### Oc1ccnc(Cl)c1

ion formed        atom  deprotonation enthalpy (kJ/mol)
[O-]c1ccnc(Cl)c1  O     1388

### CC(=O)CC(C)C(C)C

ion formed             atom  deprotonation enthalpy (kJ/mol)
CC(=O)[CH-]C(C)C(C)C   C     1526
[CH2-]C(=O)CC(C)C(C)C  C     1532

### CC#CC(=N)CCN

ion formed        atom  deprotonation enthalpy (kJ/mol)
CC#CC(=N)CC[NH-]  N     1648